A relaxed molecule: calculated positions (Å); atoms in the order of the SMILES, hydrogens last

atom x y z
C1 -0.082 2.409 -3.681
C2 0.074 1.410 -2.812
C3 0.882 1.534 -1.556
C4 -0.550 0.075 -3.087
O5 -1.396 -0.322 -1.989
C6 -0.849 -1.162 -1.112
O7 0.239 -1.672 -1.191
O8 -1.727 -1.343 -0.125
C9 -1.222 -2.110 0.991
C10 -0.391 -1.251 1.898
C11 1.000 -1.286 1.836
C12 1.759 -0.463 2.660
C13 1.132 0.405 3.548
C14 -0.257 0.446 3.613
C15 -1.014 -0.380 2.792
H16 0.396 3.366 -3.527
H17 -0.685 2.289 -4.571
H18 1.330 2.521 -1.481
H19 0.257 1.375 -0.676
H20 1.669 0.780 -1.524
H21 0.209 -0.692 -3.231
H22 -1.202 0.121 -3.954
H23 -0.655 -2.957 0.614
H24 -2.121 -2.457 1.494
H25 1.482 -1.948 1.129
H26 2.838 -0.495 2.608
H27 1.723 1.044 4.188
H28 -0.748 1.115 4.305
H29 -2.094 -0.351 2.842

Bonds of each atom but hydrogen, with their lengths:
C1: C2 1.333, H16 1.081, H17 1.082
C2: C1 1.333, C3 1.499, C4 1.499
C3: C2 1.499, H18 1.087, H19 1.091, H20 1.090
C4: C2 1.499, O5 1.442, H21 1.089, H22 1.086
O5: C4 1.442, C6 1.332
C6: O5 1.332, O7 1.204, O8 1.333
O7: C6 1.204
O8: C6 1.333, C9 1.445
C9: O8 1.445, C10 1.500, H23 1.087, H24 1.087
C10: C9 1.500, C11 1.393, C15 1.395
C11: C10 1.393, C12 1.390, H25 1.082
C12: C11 1.390, C13 1.391, H26 1.081
C13: C12 1.391, C14 1.391, H27 1.080
C14: C13 1.391, C15 1.389, H28 1.081
C15: C10 1.395, C14 1.389, H29 1.082

Double bonds: C1=C2, C6=O7
Aromatic bonds: C10:C11, C10:C15, C11:C12, C12:C13, C13:C14, C14:C15

SMILES: C=C(C)COC(=O)OCc1ccccc1